## Proton affinities, computed (isolated molecules, 298.15 K, machine-learned potential, ±0.4 kcal/mol)

### NCOC(=O)CCO

ion formed,atom,proton affinity (kcal/mol)
[NH3+]COC(=O)CCO,N,214.9

### NCOC(=O)CCc1ccccc1

ion formed,atom,proton affinity (kcal/mol)
[NH3+]COC(=O)CCc1ccccc1,N,220.1

### NCOC(=O)CF

ion formed,atom,proton affinity (kcal/mol)
[NH3+]COC(=O)CF,N,207.0

### NCOC(=O)CS

ion formed,atom,proton affinity (kcal/mol)
[NH3+]COC(=O)CS,N,211.2
NCOC(=[OH+])CS,O,203.6
NCOC(=O)C[SH2+],S,190.2